Calculated bond strengths of NCC1CCC(C=O)C(Cl)C1 (isolated molecules, 298.15 K, ±2 kJ/mol)

bond	radicals formed	bond dissociation enthalpy (kJ/mol)
C-C	[CH2]N + O=CC1CC[CH]CC1Cl	343.0
C-C	NCC1CC[CH]C(Cl)C1 + formyl radical ([CH]=O)	347.0
C-Cl	NCC1C[CH]C(C=O)CC1 + chlorine atom ([Cl])	356.3
C-N	amino radical ([NH2]) + [CH2]C1CCC(C=O)C(Cl)C1	359.5
C-H	NCC1CC[C](C=O)C(Cl)C1 + hydrogen atom ([H])	368.4
C-H	NCC1CCC([C]=O)C(Cl)C1 + hydrogen atom ([H])	373.2
C-H	N[CH]C1CCC(C=O)C(Cl)C1 + hydrogen atom ([H])	386.0
C-H	NCC1CCC(C=O)[C](Cl)C1 + hydrogen atom ([H])	405.3
C-H	NC[C]1CCC(C=O)C(Cl)C1 + hydrogen atom ([H])	409.6
N-H	[NH]CC1CCC(C=O)C(Cl)C1 + hydrogen atom ([H])	416.4
C-H	NCC1[CH]C(Cl)C(C=O)CC1 + hydrogen atom ([H])	417.1
C-H	NCC1C[CH]C(C=O)C(Cl)C1 + hydrogen atom ([H])	418.8
C-H	NCC1[CH]CC(C=O)C(Cl)C1 + hydrogen atom ([H])	419.1